**Calculated bonds broken and formed (isolated molecules, 298.15 K, bond dissociation enthalpies in kcal/mol, ±0.5 kcal/mol)**

CC(=O)NC(Cl)Oc1c(SC(O)OC(F)(F)F)oc(O)c1N(C)C + water, O → acetic acid, CC(=O)O + CN(C)c1c(O)oc(SC(O)OC(F)(F)F)c1OC(N)Cl; broken C-N in CC(=O)NC(Cl)Oc1c(SC(O)OC(F)(F)F)oc(O)c1N(C)C 96.8, O-H in water, O 118.6; formed C-O in acetic acid, CC(=O)O 109.3, N-H in CN(C)c1c(O)oc(SC(O)OC(F)(F)F)c1OC(N)Cl 104.9; ΔH 215.4 - 214.2 = 1.2 kcal/mol

NCC1CC(C(N)=O)CO1 + hydrogen peroxide, OO → NC(=O)C1COC(CO)C1 + hydroxylamine, NO; broken C-N in NCC1CC(C(N)=O)CO1 89.6, O-O in hydrogen peroxide, OO 50.1; formed C-O in NC(=O)C1COC(CO)C1 96.9, N-O in hydroxylamine, NO 63.6; ΔH 139.7 - 160.5 = -20.8 kcal/mol

C#CCC(=O)OC[N+](=O)[O-] + hydrogen chloride, Cl → O=[N+]([O-])CCl + carboxymethylacetylene, C#CCC(=O)O; broken C-O in C#CCC(=O)OC[N+](=O)[O-] 87.5, Cl-H in hydrogen chloride, Cl 103.0; formed C-Cl in O=[N+]([O-])CCl 77.2, O-H in carboxymethylacetylene, C#CCC(=O)O 109.7; ΔH 190.5 - 186.9 = 3.6 kcal/mol

O=[N+]([O-])CSCO + hydrogen chloride, Cl → O=[N+]([O-])CSC(O)Cl + hydrogen, [H][H]; broken C-H in O=[N+]([O-])CSCO 90.7, Cl-H in hydrogen chloride, Cl 103.0; formed C-Cl in O=[N+]([O-])CSC(O)Cl 76.2, H-H in hydrogen, [H][H] 104.1; ΔH 193.7 - 180.3 = 13.4 kcal/mol

CN(C)CCc1ccc(C#N)cc1 + chlorine, ClCl → N#Cc1ccc(Cl)cc1 + CN(C)CCCl; broken C-C in CN(C)CCc1ccc(C#N)cc1 103.4, Cl-Cl in chlorine, ClCl 57.8; formed C-Cl in N#Cc1ccc(Cl)cc1 96.6, C-Cl in CN(C)CCCl 83.9; ΔH 161.2 - 180.5 = -19.3 kcal/mol